## Effects of one substituent (calculated, gas phase, 298.15 K, from a machine-learned potential, ±0.03 eV)

### Bond dissociation enthalpy

substituent	molecule	product	bond dissociation enthalpy (eV)
methoxy	COC(=O)CC(=O)Nc1cccc(OC)c1	COC(=O)CC(=O)[N]c1cccc(OC)c1 + [H]	4.230
acetamido	COC(=O)CC(=O)Nc1cccc(NC(C)=O)c1	COC(=O)CC(=O)[N]c1cccc(NC(C)=O)c1 + [H]	4.254
carbamoyl	COC(=O)CC(=O)Nc1cccc(C(N)=O)c1	COC(=O)CC(=O)[N]c1cccc(C(N)=O)c1 + [H]	4.262
acetyl	COC(=O)CC(=O)Nc1cccc(C(C)=O)c1	COC(=O)CC(=O)[N]c1cccc(C(C)=O)c1 + [H]	4.268
isopropyl	COC(=O)CC(=O)Nc1cccc(C(C)C)c1	COC(=O)CC(=O)[N]c1cccc(C(C)C)c1 + [H]	4.272
dimethylamino	COC(=O)CC(=O)Nc1cccc(N(C)C)c1	COC(=O)CC(=O)[N]c1cccc(N(C)C)c1 + [H]	4.277
H	COC(=O)CC(=O)Nc1ccccc1	COC(=O)CC(=O)[N]c1ccccc1 + [H]	4.282
methyl	COC(=O)CC(=O)Nc1cccc(C)c1	COC(=O)CC(=O)[N]c1cccc(C)c1 + [H]	4.286
tert-butyl	COC(=O)CC(=O)Nc1cccc(C(C)(C)C)c1	COC(=O)CC(=O)[N]c1cccc(C(C)(C)C)c1 + [H]	4.287
methylthio	COC(=O)CC(=O)Nc1cccc(SC)c1	COC(=O)CC(=O)[N]c1cccc(SC)c1 + [H]	4.289
aminomethyl	COC(=O)CC(=O)Nc1cccc(CN)c1	COC(=O)CC(=O)[N]c1cccc(CN)c1 + [H]	4.295
ethyl	CCc1cccc(NC(=O)CC(=O)OC)c1	CCc1cccc([N]C(=O)CC(=O)OC)c1 + [H]	4.296
amino	COC(=O)CC(=O)Nc1cccc(N)c1	COC(=O)CC(=O)[N]c1cccc(N)c1 + [H]	4.300
methoxycarbonyl	COC(=O)CC(=O)Nc1cccc(C(=O)OC)c1	COC(=O)CC(=O)[N]c1cccc(C(=O)OC)c1 + [H]	4.310
vinyl	C=Cc1cccc(NC(=O)CC(=O)OC)c1	C=Cc1cccc([N]C(=O)CC(=O)OC)c1 + [H]	4.315
hydroxy	COC(=O)CC(=O)Nc1cccc(O)c1	COC(=O)CC(=O)[N]c1cccc(O)c1 + [H]	4.316
carboxy	COC(=O)CC(=O)Nc1cccc(C(=O)O)c1	COC(=O)CC(=O)[N]c1cccc(C(=O)O)c1 + [H]	4.318
cyclopropyl	COC(=O)CC(=O)Nc1cccc(C2CC2)c1	COC(=O)CC(=O)[N]c1cccc(C2CC2)c1 + [H]	4.324
fluoro	COC(=O)CC(=O)Nc1cccc(F)c1	COC(=O)CC(=O)[N]c1cccc(F)c1 + [H]	4.324
hydroxymethyl	COC(=O)CC(=O)Nc1cccc(CO)c1	COC(=O)CC(=O)[N]c1cccc(CO)c1 + [H]	4.338
mercapto	COC(=O)CC(=O)Nc1cccc(S)c1	COC(=O)CC(=O)[N]c1cccc(S)c1 + [H]	4.339
acetoxy	COC(=O)CC(=O)Nc1cccc(OC(C)=O)c1	COC(=O)CC(=O)[N]c1cccc(OC(C)=O)c1 + [H]	4.346
ethynyl	C#Cc1cccc(NC(=O)CC(=O)OC)c1	C#Cc1cccc([N]C(=O)CC(=O)OC)c1 + [H]	4.351
chloro	COC(=O)CC(=O)Nc1cccc(Cl)c1	COC(=O)CC(=O)[N]c1cccc(Cl)c1 + [H]	4.359
bromo	COC(=O)CC(=O)Nc1cccc(Br)c1	COC(=O)CC(=O)[N]c1cccc(Br)c1 + [H]	4.361
trifluoromethyl	COC(=O)CC(=O)Nc1cccc(C(F)(F)F)c1	COC(=O)CC(=O)[N]c1cccc(C(F)(F)F)c1 + [H]	4.387
methylsulfonyl	COC(=O)CC(=O)Nc1cccc(S(C)(=O)=O)c1	COC(=O)CC(=O)[N]c1cccc(S(C)(=O)=O)c1 + [H]	4.408
cyano	COC(=O)CC(=O)Nc1cccc(C#N)c1	COC(=O)CC(=O)[N]c1cccc(C#N)c1 + [H]	4.419
formyl	COC(=O)CC(=O)Nc1cccc(C=O)c1	COC(=O)CC(=O)[N]c1cccc(C=O)c1 + [H]	4.435
nitro	COC(=O)CC(=O)Nc1cccc([N+](=O)[O-])c1	COC(=O)CC(=O)[N]c1cccc([N+](=O)[O-])c1 + [H]	4.437

substituent	molecule	product	bond dissociation enthalpy (eV)
isopropyl	CC(C)C(NC(=O)c1ccccc1)C(=O)O	CC(C)C(NC(=O)c1c[c]ccc1)C(=O)O + [H]	4.877
tert-butyl	CC(C)(C)C(NC(=O)c1ccccc1)C(=O)O	CC(C)(C)C(NC(=O)c1c[c]ccc1)C(=O)O + [H]	4.889
H	O=C(O)CNC(=O)c1ccccc1	O=C(O)CNC(=O)c1c[c]ccc1 + [H]	4.893
ethyl	CCC(NC(=O)c1ccccc1)C(=O)O	CCC(NC(=O)c1c[c]ccc1)C(=O)O + [H]	4.894
vinyl	C=CC(NC(=O)c1ccccc1)C(=O)O	C=CC(NC(=O)c1c[c]ccc1)C(=O)O + [H]	4.895
dimethylamino	CN(C)C(NC(=O)c1ccccc1)C(=O)O	CN(C)C(NC(=O)c1c[c]ccc1)C(=O)O + [H]	4.896
methyl	CC(NC(=O)c1ccccc1)C(=O)O	CC(NC(=O)c1c[c]ccc1)C(=O)O + [H]	4.897
carboxy	O=C(NC(C(=O)O)C(=O)O)c1ccccc1	O=C(NC(C(=O)O)C(=O)O)c1c[c]ccc1 + [H]	4.897
methoxy	COC(NC(=O)c1ccccc1)C(=O)O	COC(NC(=O)c1c[c]ccc1)C(=O)O + [H]	4.898
ethynyl	C#CC(NC(=O)c1ccccc1)C(=O)O	C#CC(NC(=O)c1c[c]ccc1)C(=O)O + [H]	4.899
chloro	O=C(NC(Cl)C(=O)O)c1ccccc1	O=C(NC(Cl)C(=O)O)c1c[c]ccc1 + [H]	4.901
trifluoromethyl	O=C(NC(C(=O)O)C(F)(F)F)c1ccccc1	O=C(NC(C(=O)O)C(F)(F)F)c1c[c]ccc1 + [H]	4.901
carbamoyl	NC(=O)C(NC(=O)c1ccccc1)C(=O)O	NC(=O)C(NC(=O)c1c[c]ccc1)C(=O)O + [H]	4.902
fluoro	O=C(NC(F)C(=O)O)c1ccccc1	O=C(NC(F)C(=O)O)c1c[c]ccc1 + [H]	4.903
amino	NC(NC(=O)c1ccccc1)C(=O)O	NC(NC(=O)c1c[c]ccc1)C(=O)O + [H]	4.903
aminomethyl	NCC(NC(=O)c1ccccc1)C(=O)O	NCC(NC(=O)c1c[c]ccc1)C(=O)O + [H]	4.904
acetamido	CC(=O)NC(NC(=O)c1ccccc1)C(=O)O	CC(=O)NC(NC(=O)c1c[c]ccc1)C(=O)O + [H]	4.906
acetoxy	CC(=O)OC(NC(=O)c1ccccc1)C(=O)O	CC(=O)OC(NC(=O)c1c[c]ccc1)C(=O)O + [H]	4.906
methylsulfonyl	CS(=O)(=O)C(NC(=O)c1ccccc1)C(=O)O	CS(=O)(=O)C(NC(=O)c1c[c]ccc1)C(=O)O + [H]	4.906
bromo	O=C(NC(Br)C(=O)O)c1ccccc1	O=C(NC(Br)C(=O)O)c1c[c]ccc1 + [H]	4.907
hydroxymethyl	O=C(NC(CO)C(=O)O)c1ccccc1	O=C(NC(CO)C(=O)O)c1c[c]ccc1 + [H]	4.907
cyano	N#CC(NC(=O)c1ccccc1)C(=O)O	N#CC(NC(=O)c1c[c]ccc1)C(=O)O + [H]	4.907
acetyl	CC(=O)C(NC(=O)c1ccccc1)C(=O)O	CC(=O)C(NC(=O)c1c[c]ccc1)C(=O)O + [H]	4.908
nitro	O=C(NC(C(=O)O)[N+](=O)[O-])c1ccccc1	O=C(NC(C(=O)O)[N+](=O)[O-])c1c[c]ccc1 + [H]	4.909
cyclopropyl	O=C(NC(C(=O)O)C1CC1)c1ccccc1	O=C(NC(C(=O)O)C1CC1)c1c[c]ccc1 + [H]	4.910
formyl	O=CC(NC(=O)c1ccccc1)C(=O)O	O=CC(NC(=O)c1c[c]ccc1)C(=O)O + [H]	4.910
methoxycarbonyl	COC(=O)C(NC(=O)c1ccccc1)C(=O)O	COC(=O)C(NC(=O)c1c[c]ccc1)C(=O)O + [H]	4.926
hydroxy	O=C(NC(O)C(=O)O)c1ccccc1	O=C(NC(O)C(=O)O)c1c[c]ccc1 + [H]	4.927
methylthio	CSC(NC(=O)c1ccccc1)C(=O)O	CSC(NC(=O)c1c[c]ccc1)C(=O)O + [H]	4.929
mercapto	O=C(NC(S)C(=O)O)c1ccccc1	O=C(NC(S)C(=O)O)c1c[c]ccc1 + [H]	4.972

### Deprotonation enthalpy

substituent	molecule	product	deprotonation enthalpy (eV)
nitro	O=[N+]([O-])CC(O)O	O=[N+]([O-])CC([O-])O	15.099
methylsulfinyl	CS(=O)CC(O)O	CS(=O)CC([O-])O	15.216
hydroxymethyl	OCCC(O)O	[O-]C(O)CCO	15.241
acetamido	CC(=O)NCC(O)O	CC(=O)NCC([O-])O	15.308
bromo	OC(O)CBr	[O-]C(O)CBr	15.345
trifluoromethyl	OC(O)CC(F)(F)F	[O-]C(O)CC(F)(F)F	15.352
hydroxy	OCC(O)O	[O-]C(O)CO	15.425
acetoxy	CC(=O)OCC(O)O	CC(=O)OCC([O-])O	15.445
phenoxy	OC(O)COc1ccccc1	[O-]C(O)COc1ccccc1	15.515
2-oxopropyl	CC(=O)CCC(O)O	CC(=O)CCC([O-])O	15.528
fluoromethyl	OC(O)CCF	[O-]C(O)CCF	15.558
propargyl	C#CCCC(O)O	C#CCCC([O-])O	15.576
phenyl	OC(O)Cc1ccccc1	[O-]C(O)Cc1ccccc1	15.583
trimethylsilyl	C[Si](C)(C)CC(O)O	C[Si](C)(C)CC([O-])O	15.592
ethynyl	C#CCC(O)O	C#CCC([O-])O	15.599
4-methoxyphenyl	COc1ccc(CC(O)O)cc1	COc1ccc(CC([O-])O)cc1	15.618
benzyl	OC(O)CCc1ccccc1	[O-]C(O)CCc1ccccc1	15.627
tert-butyl	CC(C)(C)CC(O)O	CC(C)(C)CC([O-])O	15.651
aminomethyl	NCCC(O)O	NCCC([O-])O	15.692
allyl	C=CCCC(O)O	C=CCCC([O-])O	15.705
ethyl	CCCC(O)O	CCCC([O-])O	15.770
H	CC(O)O	CC([O-])O	15.861